Enthalpies of homolysis of C#Cc1c(Oc2ncccn2)ccc(OC)c1S(C)(=O)=O, calculated (gas phase, 298.15 K, ±0.03 eV)

bond: radicals formed | enthalpy of homolysis (eV)
C-C: [C]#C + COc1ccc(Oc2ncccn2)[c]c1S(C)(=O)=O | 5.879
C-H: [C]#Cc1c(Oc2ncccn2)ccc(OC)c1S(C)(=O)=O + [H] (hydrogen atom) | 5.718
C-H: C#Cc1c(Oc2nc[c]cn2)ccc(OC)c1S(C)(=O)=O + [H] (hydrogen atom) | 5.029
C-H: C#Cc1c(Oc2ncccn2)[c]cc(OC)c1S(C)(=O)=O + [H] (hydrogen atom) | 4.990
C-H: C#Cc1c(Oc2ncccn2)c[c]c(OC)c1S(C)(=O)=O + [H] (hydrogen atom) | 4.956
C-H: C#Cc1c(Oc2n[c]ccn2)ccc(OC)c1S(C)(=O)=O + [H] (hydrogen atom) | 4.643
C-H: C#Cc1c(Oc2ncccn2)ccc(OC)c1S([CH2])(=O)=O + [H] (hydrogen atom) | 4.521
C-O: C#Cc1c(S(C)(=O)=O)[c]ccc1Oc1ncccn1 + C[O] (methoxy radical) | 4.271
C-H: C#Cc1c(Oc2ncccn2)ccc(O[CH2])c1S(C)(=O)=O + [H] (hydrogen atom) | 4.258
C-O: C#Cc1[c]ccc(OC)c1S(C)(=O)=O + [O]c1ncccn1 | 4.138
C-O: C#Cc1c([O])ccc(OC)c1S(C)(=O)=O + [c]1ncccn1 | 3.626
C-S: C#Cc1[c]c(OC)ccc1Oc1ncccn1 + C[S](=O)=O | 3.299
C-S: C#Cc1c(Oc2ncccn2)ccc(OC)c1[S](=O)=O + [CH3] (methyl radical) | 3.026
C-O: C#Cc1c(Oc2ncccn2)ccc([O])c1S(C)(=O)=O + [CH3] (methyl radical) | 2.778